**Conformers, computed (gas phase, atoms numbered as in the SMILES, hydrogens last, ±0.1 kcal/mol)**

O=C(O)c1ccc(Cl)s1

conformer,shape,ΔE (kcal/mol)
1,O1-C2-O3-H10 0°; O1-C2-C4-C5 -179°,0.00
2,O1-C2-O3-H10 0°; O1-C2-C4-C5 1°,0.03
3,O1-C2-O3-H10 -180°; O1-C2-C4-C5 -179°,5.72

O=Cc1ccc(F)s1

conformer,shape,ΔE (kcal/mol)
1,O1-C2-C3-C4 -180°,0.00
2,O1-C2-C3-C4 0°,1.69

O=Cc1ccc([N+](=O)[O-])s1

conformer,shape,ΔE (kcal/mol)
1,O1-C2-C3-C4 -180°; C5-C6-N7-O8 179°,0.00
2,O1-C2-C3-C4 0°; C5-C6-N7-O8 -180°,1.05

O=[N+]([O-])c1ccc(S)s1

conformer,shape,ΔE (kcal/mol)
1,O1-N2-C4-C5 -1°; C6-C7-S8-H12 -114°,0.00
2,O1-N2-C4-C5 -1°; C6-C7-S8-H12 -177°,0.64